## Isomers, computed (gas phase, 298.15 K)

### C4H7ClO3 (±0.016 eV)

| isomer | relative enthalpy (eV) |
| --- | --- |
| C[C@@H](O)C(=O)OCCl | 0.429 |
| CCOC(=O)[C@@H](O)Cl | 0.347 |
| CC(=O)O[C@@H](Cl)CO | 0.332 |
| O=C(O)C[C@@H](Cl)CO | 0.000 |

### C15H15N (±0.011 eV)

| isomer | relative enthalpy (eV) |
| --- | --- |
| C/C(=C/c1ccc(C)cc1)c1ccncc1 | 0.004 |
| C/C(=C\c1ccc(C)cc1)c1ccncc1 | 0.000 |

### C10H11BO (±0.02 eV)

| isomer | relative enthalpy (eV) |
| --- | --- |
| CC#CBCOc1ccccc1 | 1.258 |
| C#CCCBOc1ccccc1 | 0.000 |

### C14H23F3N2O3 (±0.014 eV)

| isomer | relative enthalpy (eV) |
| --- | --- |
| CC(=O)N[C@@H]1COC[C@@H](N(C)[C@H]2CCC[C@H]2OC(F)(F)F)C1 | 0.048 |
| CC(=O)N[C@@H]1COC[C@@H](N(C)[C@@H]2CCC[C@@H]2OC(F)(F)F)C1 | 0.015 |
| CC(=O)N[C@@H]1COC[C@@H](N(C)[C@@H]2CCC[C@H]2OC(F)(F)F)C1 | 0.000 |
| CC(=O)N[C@@H]1COC[C@H](N(C)[C@@H]2CCC[C@H]2OC(F)(F)F)C1 | 0.000 |